Bonds broken and formed (computed, gas phase, 298.15 K, bond dissociation enthalpies in kcal/mol, machine-learned potential, ±0.5 kcal/mol)

CC(=CC(F)F)CCl + hydrogen peroxide (OO) → methanol (CO) + OC(=CC(F)F)CCl: ΔH -52.0 kcal/mol
  broken: C-C in CC(=CC(F)F)CCl 99.3, O-O in hydrogen peroxide (OO) 50.1
  formed: C-O in methanol (CO) 91.8, C-O in OC(=CC(F)F)CCl 109.6